**Computed reaction thermochemistry (isolated molecules, 298.15 K, ±0.7 kcal/mol)**

reaction,type,reaction enthalpy (kcal/mol)
C1CCC2CNCCCC2C1 + ClCl -> ClC1CCC2CCCCC2CN1 + Cl,chlorination of a saturated carbon,-39.8
C1CCC2CNCCCC2C1 + ClCl -> ClC1CCC2CCCNCC2C1 + Cl,chlorination of a saturated carbon,-34.0
FC1Cc2n[nH]nc2S1 + ClCl -> FC1Sc2n[nH]nc2C1Cl + Cl,chlorination of a saturated carbon,-25.9
FC1Cc2n[nH]nc2S1 + OO -> O=S1c2n[nH]nc2CC1F + O,oxidation of the sulfur atom with hydrogen peroxide,-43.1
FC1Cc2n[nH]nc2S1 + ClCl -> FC1(Cl)Cc2n[nH]nc2S1 + Cl,chlorination of a saturated carbon,-27.3
O=CC(CC(F)(F)F)=NO + [H][H] -> O=CC(CC(F)(F)F)NO,hydrogenation of the C=N bond,-12.0
O=CC(CC(F)(F)F)=NO + OO -> O=C(O)C(CC(F)(F)F)=NO + O,oxidation of the C(=O)-H group with hydrogen peroxide,-84.6
O=CC(CC(F)(F)F)=NO + C#N -> N#CC(O)C(CC(F)(F)F)=NO,addition of hydrogen cyanide to the carbonyl group,-10.1
O=CC(CC(F)(F)F)=NO + NO -> ON=CC(CC(F)(F)F)=NO + O,oxime formation,-14.3
C=CCC(=O)NCC#N + Cl -> CC(Cl)CC(=O)NCC#N,addition of hydrogen chloride to the C=C bond,-17.5
C=CCC(=O)NCC#N + C -> C#N + C=CCC(=O)NCC,exchange of groups with methane,5.9
C=CCC(=O)NCC#N + O -> N#CCNC(=O)CCCO,addition of water to the C=C bond,-9.8
C=CCC(=O)NCC#N + C -> C=CC + CC(=O)NCC#N,exchange of groups with methane,2.5
CC(=O)Nc1ccc2cccc(Br)c2c1 + Cl -> CC(=O)Nc1ccc2cccc(Cl)c2c1 + Br,exchange of bromine for chlorine,1.1
CC(=O)Nc1ccc2cccc(Br)c2c1 + O[N+](=O)[O-] -> CC(=O)Nc1cc2c(Br)cccc2cc1[N+](=O)[O-] + O,nitration of the aromatic ring with nitric acid,-28.8
CC(=O)Nc1ccc2cccc(Br)c2c1 + C -> CC + O=CNc1ccc2cccc(Br)c2c1,exchange of groups with methane,8.7
CC(=O)Nc1ccc2cccc(Br)c2c1 + O -> CC(=O)O + Nc1ccc2cccc(Br)c2c1,hydrolysis of the C(=O)-N bond,0.9